Calculated positions (pm), displacements from the relaxed shape (pm), forces (nN, ±0.014) and work on the way back, half of force times distance (zJ), a distorted molecule. Atoms in the order of the SMILES, hydrogens last

## NC(=O)/C(=C\CF)C1CC1

20
positions, displacements, forces, work
N -121.2 172.6 119.0 0.3 0.2 -5.8 -16.200 7.983 14.558 44
C -19.3 165.2 59.4 -14.3 7.1 3.4 20.668 -0.786 -8.714 165
O 78.6 245.8 65.9 -3.4 2.0 8.5 -2.442 0.050 0.083 -5
C 10.3 46.8 -15.3 2.3 14.6 8.0 2.306 -8.596 -6.457 86
C 133.8 10.9 -77.7 8.3 7.5 3.2 -6.891 1.118 2.824 20
C 260.4 74.9 -80.5 8.5 -7.8 -5.9 2.450 7.896 0.622 22
F 359.1 -2.7 -148.3 5.7 -8.2 -17.4 -1.937 1.366 2.038 29
C -106.4 -64.9 -43.1 4.5 -8.6 -7.3 4.394 5.776 6.229 38
C -96.9 -207.5 -49.3 -1.0 -3.2 4.1 1.359 -0.182 -0.579 2
C -144.4 -145.5 86.2 2.0 4.9 8.7 -3.398 -1.946 -6.055 35
H -118.0 258.6 190.6 10.9 7.1 4.4 -0.695 -3.942 -3.477 25
H -177.5 96.9 150.4 5.9 2.3 13.4 -0.405 -1.031 -0.675 7
H 131.2 -77.5 -134.5 -2.2 9.5 5.6 -0.352 -1.904 -0.934 11
H 246.0 184.6 -143.6 1.5 9.4 -12.1 1.154 -4.774 2.766 38
H 283.9 109.5 32.9 3.4 1.9 5.7 0.542 -1.427 -4.375 13
H -188.5 -16.3 -81.7 7.1 -4.8 4.6 -2.825 1.070 -1.830 17
H 0.3 -251.7 -64.7 -3.7 -6.6 -10.4 0.185 -0.196 0.859 4
H -167.4 -242.2 -119.8 -1.1 12.3 -1.9 -1.342 -1.504 -0.265 8
H -73.9 -165.7 159.6 4.4 -12.1 -1.7 1.375 0.238 2.351 0
H -253.2 -170.6 95.2 -2.5 -5.9 -6.5 2.058 0.795 1.032 8

Sum of the work: 568 zJ. Energy above the relaxed shape: 567 zJ